Calculated reaction enthalpies from bond strengths (gas phase, 298.15 K, bond dissociation enthalpies in kJ/mol, ±2 kJ/mol)

[N-]=[N+]=NC(=O)Cc1cccs1 + hydrogen, [H][H] → [N-]=[N+]=NC=O + 2-methylthiophene, Cc1cccs1; broken C-C in [N-]=[N+]=NC(=O)Cc1cccs1 308, H-H in hydrogen, [H][H] 435; formed C-H in [N-]=[N+]=NC=O 397, C-H in 2-methylthiophene, Cc1cccs1 364; ΔH 743 - 761 = -18 kJ/mol